Calculated geometry (isolated molecules, Å, at the energy minimum):

28
C14H6F6N2
F 2.730 -3.561 3.160
F -2.839 2.886 -3.350
C 2.102 -1.060 0.143
C -2.497 0.413 0.914
C 3.803 -3.360 2.409
H -2.238 -0.281 1.701
H 5.102 -1.364 -1.358
F 4.755 -2.831 3.183
C -1.547 0.714 -0.069
C 3.514 -2.441 1.231
N 4.527 -2.303 0.380
H -4.483 0.761 1.630
C -3.457 3.178 -2.202
C 4.294 -1.491 -0.651
C -3.133 2.185 -1.124
F 4.238 -4.545 1.984
H -1.143 1.839 -1.857
F -4.768 3.231 -2.454
H -5.056 2.343 -0.188
C 0.824 -0.431 0.058
N 2.319 -1.877 1.188
C -0.258 0.105 -0.021
C 3.084 -0.837 -0.821
H 2.903 -0.182 -1.659
C -1.871 1.607 -1.093
C -4.077 1.888 -0.147
C -3.753 0.999 0.871
F -3.075 4.416 -1.858
SMILES: FC(F)(F)c1cccc(C#Cc2ccnc(C(F)(F)F)n2)c1

28
C12H14OSi
H -1.049 1.565 -0.499
H -3.247 -3.847 -0.051
H -1.503 0.315 -2.067
C 2.526 1.823 0.834
C 2.188 1.202 -0.478
H -1.770 -2.358 1.269
H 3.187 2.684 0.687
C -2.868 -2.936 -0.493
C -1.547 -0.928 -0.299
C -1.879 -0.586 -1.608
C 1.319 2.222 1.612
C -2.714 -1.425 -2.346
C 0.948 0.857 -0.833
C -2.043 -2.112 0.253
H -2.966 -1.150 -3.361
H 2.709 -0.608 2.118
C 0.078 1.873 1.270
H 1.478 2.801 2.514
C -0.243 1.070 0.051
H -0.761 2.159 1.890
O -0.757 -0.190 0.529
H 3.908 1.222 3.144
C -3.212 -2.598 -1.801
H -3.856 -3.242 -2.382
H 4.755 0.214 1.130
H 3.008 1.005 -1.159
Si 3.529 0.588 1.864
H 0.780 0.380 -1.789
SMILES: [SiH3][C@H]1C=C[C@@H](Oc2ccccc2)C=C1

24
C12H10O2
H 1.039 0.098 -4.362
H -0.699 2.454 0.906
C -0.139 -0.191 1.229
C 0.790 -1.701 -0.947
H 0.213 1.318 -2.368
O -0.049 0.408 -0.041
C -1.363 3.952 3.732
C 1.346 -1.748 -3.303
C -1.077 3.105 2.921
H 0.795 -0.689 1.506
C 0.970 -0.410 -3.411
H -2.071 -1.034 0.530
O -1.297 -2.135 2.044
H -0.517 0.512 3.269
C -0.743 2.131 1.937
C -1.265 -1.222 1.260
C 0.507 0.280 -2.304
C -0.474 0.857 2.245
H 1.540 -3.419 -1.976
H 1.707 -2.285 -4.168
C 1.253 -2.382 -2.074
C 0.418 -0.366 -1.071
H -1.616 4.691 4.451
H 0.731 -2.224 -0.005
SMILES: C#C/C=C/[C@@H](C=O)Oc1ccccc1

24
C12H10O2
C 1.657 -0.724 -1.113
C 1.170 -0.875 -2.351
H 1.809 -2.495 1.798
H 1.708 -0.455 -3.190
H -0.915 3.282 3.001
C -0.010 0.635 1.100
C -1.082 -2.121 -2.904
C -0.933 2.572 2.186
C 1.025 -1.287 0.117
C -0.044 -1.561 -2.645
H -2.640 1.837 -0.640
C -1.902 1.762 0.146
H 0.759 1.454 2.915
C 1.839 -2.438 0.697
C -0.961 0.733 0.091
H -1.989 -2.625 -3.133
C 0.007 1.556 2.146
O 2.444 -3.230 0.025
H 2.582 -0.182 -0.965
H -0.985 0.040 -0.736
H -2.628 3.475 1.215
O 0.950 -0.340 1.169
H 0.034 -1.695 -0.112
C -1.896 2.682 1.184
SMILES: C#C/C=C\[C@@H](C=O)Oc1ccccc1

21
C8H10O2S
C 2.772 3.081 2.069
S 3.952 4.368 2.033
C -0.282 -0.303 0.248
H 4.055 4.449 0.702
O -1.946 -2.203 -2.849
C 0.688 0.757 0.109
H 0.967 1.110 2.163
C 2.218 2.457 1.016
H 2.499 2.748 0.009
H 0.971 1.043 -0.898
H -0.590 -0.692 -1.842
H -2.746 -4.316 -0.723
O -1.740 -1.922 -0.616
H 2.499 2.801 3.079
H -3.634 -4.036 -2.243
C -3.237 -3.573 -1.347
C -2.254 -2.512 -1.732
C 1.249 1.397 1.155
H -4.041 -3.129 -0.764
C -0.818 -0.917 -0.811
H -0.582 -0.607 1.243
SMILES: CC(=O)O/C=C/C=C/C=C/S

21
C8H10O2S
H 4.302 -2.335 1.172
O 4.056 0.509 -0.024
C 4.456 -1.310 1.503
C 0.122 -0.187 0.129
H 4.129 -1.245 2.539
C -3.156 1.129 -1.267
H -0.218 -0.994 0.767
H -2.534 -0.444 0.115
C -4.496 1.005 -1.228
C 1.431 0.069 0.044
H 5.503 -1.043 1.422
C -2.187 0.357 -0.528
C 3.640 -0.384 0.659
C -0.858 0.579 -0.602
H 1.874 0.848 -0.557
O 2.316 -0.697 0.768
H -4.527 -0.695 0.394
H -2.762 1.893 -1.926
S -5.494 -0.082 -0.293
H -5.104 1.652 -1.846
H -0.493 1.376 -1.241
SMILES: CC(=O)O/C=C/C=C/C=C\S